## Acidities (calculated, gas phase, 298.15 K, from a machine-learned potential, ±0.6 kcal/mol)

### CCCOCC(C)=O

ion formed,atom,deprotonation enthalpy (kcal/mol)
[CH2-]C(=O)COCCC,C,364.9
CCCO[CH-]C(C)=O,C,365.0

### COC(=O)SC1(Nc2cc(S(N)(=O)=O)cnn2)NC1[N+](=O)[O-]

ion formed,atom,deprotonation enthalpy (kcal/mol)
COC(=O)SC1(Nc2cc(S([NH-])(=O)=O)cnn2)NC1[N+](=O)[O-],N,327.3
COC(=O)SC1(Nc2cc(S(N)(=O)=O)cnn2)[N-]C1[N+](=O)[O-],N,328.2
COC(=O)SC1([N-]c2cc(S(N)(=O)=O)cnn2)NC1[N+](=O)[O-],N,328.9
COC(=O)SC1(Nc2cc(S(N)(=O)=O)cnn2)N[C-]1[N+](=O)[O-],C,342.1